Tautomers (calculated, gas phase, 298.15 K, ±1.4 to 3 kJ/mol):

{"tautomer_a": "CCCCCCC=C(C)O", "tautomer_b": "CCCCCCCC(C)=O", "delta_h_a_to_b_kj_per_mol": -43.3, "delta_g_a_to_b_kj_per_mol": -45.8, "b_at_equilibrium": ">99"}
{"tautomer_a": "C=C(O)CCCCCCC", "tautomer_b": "CCCCCCCC(C)=O", "delta_h_a_to_b_kj_per_mol": -47.0, "delta_g_a_to_b_kj_per_mol": -48.6, "b_at_equilibrium": ">99"}
{"tautomer_a": "COC(O)C(=O)C=S", "tautomer_b": "COC(=O)C(=O)CS", "delta_h_a_to_b_kj_per_mol": -107.6, "delta_g_a_to_b_kj_per_mol": -107.9, "b_at_equilibrium": ">99"}
{"tautomer_a": "COC(O)=C(O)C=S", "tautomer_b": "COC(=O)C(=O)CS", "delta_h_a_to_b_kj_per_mol": -62.6, "delta_g_a_to_b_kj_per_mol": -67.5, "b_at_equilibrium": ">99"}
{"tautomer_a": "COC(=O)C(O)C=S", "tautomer_b": "COC(=O)C(=O)CS", "delta_h_a_to_b_kj_per_mol": -41.1, "delta_g_a_to_b_kj_per_mol": -41.5, "b_at_equilibrium": ">99"}
{"tautomer_a": "COC(=O)C(O)=CS", "tautomer_b": "COC(=O)C(=O)CS", "delta_h_a_to_b_kj_per_mol": 9.6, "delta_g_a_to_b_kj_per_mol": 7.3, "b_at_equilibrium": 5}
{"tautomer_a": "CN(C)C=NC(O)=CC1CCC1", "tautomer_b": "CN(C)C=NC(=O)CC1CCC1", "delta_h_a_to_b_kj_per_mol": -72.4, "delta_g_a_to_b_kj_per_mol": -72.9, "b_at_equilibrium": ">99"}
{"tautomer_a": "CC(=O)NCOCN=C(C)O", "tautomer_b": "CC(=O)NCOCNC(C)=O", "delta_h_a_to_b_kj_per_mol": -59.8, "delta_g_a_to_b_kj_per_mol": -62.3, "b_at_equilibrium": ">99"}
{"tautomer_a": "C=C(O)NCOCNC(=C)O", "tautomer_b": "CC(=O)NCOCNC(C)=O", "delta_h_a_to_b_kj_per_mol": -219.9, "delta_g_a_to_b_kj_per_mol": -227.6, "b_at_equilibrium": ">99"}
{"tautomer_a": "C=C(O)NCOCNC(C)=O", "tautomer_b": "CC(=O)NCOCNC(C)=O", "delta_h_a_to_b_kj_per_mol": -122.1, "delta_g_a_to_b_kj_per_mol": -122.7, "b_at_equilibrium": ">99"}
{"tautomer_a": "C=C(O)NCOCN=C(C)O", "tautomer_b": "CC(=O)NCOCNC(C)=O", "delta_h_a_to_b_kj_per_mol": -164.2, "delta_g_a_to_b_kj_per_mol": -168.8, "b_at_equilibrium": ">99"}
{"tautomer_a": "C=C(O)OC1CCCCC1C", "tautomer_b": "CC(=O)OC1CCCCC1C", "delta_h_a_to_b_kj_per_mol": -115.8, "delta_g_a_to_b_kj_per_mol": -118.3, "b_at_equilibrium": ">99"}
{"tautomer_a": "OC#Cc1ccccc1", "tautomer_b": "O=C=Cc1ccccc1", "delta_h_a_to_b_kj_per_mol": -129.2, "delta_g_a_to_b_kj_per_mol": -124.0, "b_at_equilibrium": ">99"}
{"tautomer_a": "CC(C)=C1C=CNC(Cl)=N1", "tautomer_b": "CC(C)c1ccnc(Cl)n1", "delta_h_a_to_b_kj_per_mol": -72.6, "delta_g_a_to_b_kj_per_mol": -66.6, "b_at_equilibrium": ">99"}
{"tautomer_a": "CC(C)=C1C=CN=C(Cl)N1", "tautomer_b": "CC(C)c1ccnc(Cl)n1", "delta_h_a_to_b_kj_per_mol": -73.2, "delta_g_a_to_b_kj_per_mol": -69.2, "b_at_equilibrium": ">99"}
{"tautomer_a": "O=c1cc(F)o[nH]1", "tautomer_b": "Oc1cc(F)on1", "delta_h_a_to_b_kj_per_mol": -13.3, "delta_g_a_to_b_kj_per_mol": -13.1, "b_at_equilibrium": ">99"}
{"tautomer_a": "C=C(O)C(C=[N+]([O-])O)CC=C(O)OC", "tautomer_b": "COC(=O)CCC(C[N+](=O)[O-])C(C)=O", "delta_h_a_to_b_kj_per_mol": -206.1, "delta_g_a_to_b_kj_per_mol": -210.2, "b_at_equilibrium": ">99"}
{"tautomer_a": "COC(=O)CCC(=C[NH+]([O-])O)C(C)=O", "tautomer_b": "COC(=O)CCC(C[N+](=O)[O-])C(C)=O", "delta_h_a_to_b_kj_per_mol": -122.7, "delta_g_a_to_b_kj_per_mol": -123.1, "b_at_equilibrium": ">99"}
{"tautomer_a": "C=C(O)C(CC=C(O)OC)C[N+](=O)[O-]", "tautomer_b": "COC(=O)CCC(C[N+](=O)[O-])C(C)=O", "delta_h_a_to_b_kj_per_mol": -153.8, "delta_g_a_to_b_kj_per_mol": -155.3, "b_at_equilibrium": ">99"}
{"tautomer_a": "C=C(O)C(=C[NH+]([O-])O)CCC(=O)OC", "tautomer_b": "COC(=O)CCC(C[N+](=O)[O-])C(C)=O", "delta_h_a_to_b_kj_per_mol": -178.3, "delta_g_a_to_b_kj_per_mol": -186.1, "b_at_equilibrium": ">99"}
{"tautomer_a": "NC1CCSCC(N)C1N=C(O)NC1CC1", "tautomer_b": "NC1CCSCC(N)C1NC(=O)NC1CC1", "delta_h_a_to_b_kj_per_mol": -61.3, "delta_g_a_to_b_kj_per_mol": -59.7, "b_at_equilibrium": ">99"}
{"tautomer_a": "NC1CCSCC(N)C1NC(O)=NC1CC1", "tautomer_b": "NC1CCSCC(N)C1NC(=O)NC1CC1", "delta_h_a_to_b_kj_per_mol": -81.1, "delta_g_a_to_b_kj_per_mol": -77.3, "b_at_equilibrium": ">99"}
{"tautomer_a": "O=C(O)c1cc(CO)n[nH]1", "tautomer_b": "O=C(O)c1cc(CO)[nH]n1", "delta_h_a_to_b_kj_per_mol": 4.0, "delta_g_a_to_b_kj_per_mol": 5.0, "b_at_equilibrium": 12}
{"tautomer_a": "O=C(O)C1C=C(CO)N=N1", "tautomer_b": "O=C(O)c1cc(CO)[nH]n1", "delta_h_a_to_b_kj_per_mol": -130.7, "delta_g_a_to_b_kj_per_mol": -129.0, "b_at_equilibrium": ">99"}
{"tautomer_a": "OCC1=CC(=C(O)O)N=N1", "tautomer_b": "O=C(O)c1cc(CO)[nH]n1", "delta_h_a_to_b_kj_per_mol": -127.1, "delta_g_a_to_b_kj_per_mol": -127.6, "b_at_equilibrium": ">99"}
{"tautomer_a": "CSN=C(O)N[Si](C)(C)C", "tautomer_b": "CSNC(=O)N[Si](C)(C)C", "delta_h_a_to_b_kj_per_mol": -57.3, "delta_g_a_to_b_kj_per_mol": -57.8, "b_at_equilibrium": ">99"}
{"tautomer_a": "CSNC(O)=N[Si](C)(C)C", "tautomer_b": "CSNC(=O)N[Si](C)(C)C", "delta_h_a_to_b_kj_per_mol": -80.7, "delta_g_a_to_b_kj_per_mol": -81.2, "b_at_equilibrium": ">99"}